**Computed isomers (isolated molecules, 298.15 K)**

**C9H19OP (±0.009 eV)**

| isomer | relative enthalpy (eV) |
| --- | --- |
| CO[C@H]1CC[C@H](P(C)C)CC1 | 0.000 |
| CO[C@H]1CC[C@@H](P(C)C)CC1 | 0.046 |

**C13H19NO (±0.03 eV)**

| isomer | relative enthalpy (eV) |
| --- | --- |
| CC(C)(C)CC(=O)c1cccc(CN)c1 | 0.000 |
| NC[C@H]1CC[C@H](Oc2ccccc2)CC1 | 0.265 |
| CC(C)(C)/C(CCc1ccccc1)=N/O | 1.366 |

**C11H8ClF3O2 (±0.012 eV)**

| isomer | relative enthalpy (eV) |
| --- | --- |
| O=C(/C=C/[C@@H](O)c1ccc(Cl)cc1)C(F)(F)F | 0.000 |
| O=C(/C=C\[C@@H](O)c1ccc(Cl)cc1)C(F)(F)F | 0.057 |

**C7H10FNO (±0.009 eV)**

| isomer | relative enthalpy (eV) |
| --- | --- |
| C#CCC/C(=N\CF)OC | 0.000 |
| C#CCC/C(=N/CF)OC | 0.199 |

**C6H10BrNO3 (±0.009 eV)**

| isomer | relative enthalpy (eV) |
| --- | --- |
| CO/C(CBr)=N/CCC(=O)O | 0.000 |
| CO/C(CBr)=N\CCC(=O)O | 0.235 |

**C5H6N2O3 (±0.02 eV)**

| isomer | relative enthalpy (eV) |
| --- | --- |
| [N-]=[N+]=CC(=O)CCC(=O)O | 0.000 |
| C#CCC(=O)CN[N+](=O)[O-] | 4.284 |
| CC(=O)OCC(=O)C=[N+]=[N-] | 0.565 |
| COC(=O)CC(=O)C=[N+]=[N-] | 0.564 |
| [N-]=[N+]=CCC(=O)CC(=O)O | 0.553 |

**C12H11FO2 (±0.03 eV)**

| isomer | relative enthalpy (eV) |
| --- | --- |
| CC(=O)/C=C/C(=O)Cc1ccc(F)cc1 | 0.376 |
| O=C(O)C/C=C/C=C/c1ccc(F)cc1 | 0.000 |
| C=CO[C@@H](/C=C/C=O)c1ccc(F)cc1 | 1.540 |
| CC(=O)[C@@H](C=O)/C=C/c1ccc(F)cc1 | 0.613 |
| O=C[C@@H](/C=C/c1ccc(F)cc1)[C@H]1CO1 | 1.865 |

**C12H14OS2 (±0.03 eV)**

| isomer | relative enthalpy (eV) |
| --- | --- |
| C=C[C@@H](S)S/C=C/c1ccc(OC)cc1 | 0.000 |
| C#CCCSSCc1ccc(OC)cc1 | 0.258 |